## Computed reaction energies (isolated molecules, 298.15 K, ±0.4 to 0.9 kcal/mol)

reaction,type,reaction enthalpy (kcal/mol),ΔG (kcal/mol)
O=C(C1CO1)[N+](=O)[O-] + 3 [H][H] ⇌ NC(=O)C1CO1 + 2 O,reduction of the nitro group with hydrogen,-132.2,-128.2
O=C(C1CO1)[N+](=O)[O-] + ClCl ⇌ O=C([N+](=O)[O-])C1(Cl)CO1 + Cl,chlorination of a saturated carbon,-25.0,-24.3
O=C(CCO)C1CO1 + ClCl ⇌ O=C(CC(O)Cl)C1CO1 + Cl,chlorination of a saturated carbon,-34.2,-33.2
O=C(CCO)C1CO1 ⇌ O=CCC(=O)C1CO1 + [H][H],loss of hydrogen from the alcohol,21.1,12.0
O=C(F)C1CO1 + C ⇌ CC1CO1 + O=CF,exchange of groups with methane,5.0,3.1
O=C(F)C1CO1 + O ⇌ O=C(F)C(O)CO,opening of the epoxide with water,-25.1,-14.5
O=C(OC(F)(F)F)C1CO1 + O ⇌ O=C(OC(F)(F)F)C(O)CO,opening of the epoxide with water,-24.5,-13.9
O=C(OC(F)(F)F)C1CO1 + C ⇌ CC1CO1 + O=COC(F)(F)F,exchange of groups with methane,5.2,3.2
O=C(Oc1ccccc1)C1CO1 + ClCl ⇌ O=C(Oc1cccc(Cl)c1)C1CO1 + Cl,chlorination of the aromatic ring,-28.6,-28.0
O=C(Oc1ccccc1)C1CO1 + O ⇌ O=C(Oc1ccccc1)C(O)CO,opening of the epoxide with water,-25.4,-14.6
O=C([SiH3])C1CO1 + NO ⇌ ON=C([SiH3])C1CO1 + O,oxime formation,-15.0,-13.7
O=C([SiH3])C1CO1 + [H][H] ⇌ OC([SiH3])C1CO1,hydrogenation of the C=O bond,-19.6,-10.6
O=C(c1ccc(C(F)(F)F)cc1)C1CO1 + ClCl ⇌ O=C(c1ccc(C(F)(F)F)c(Cl)c1)C1CO1 + Cl,chlorination of the aromatic ring,-25.6,-24.7
O=C(c1ccc(C(F)(F)F)cc1)C1CO1 + ClCl ⇌ O=C(c1ccc(C(F)(F)F)cc1Cl)C1CO1 + Cl,chlorination of the aromatic ring,-26.4,-25.6
O=C(c1ccc(F)cc1)C1CO1 + NO ⇌ ON=C(c1ccc(F)cc1)C1CO1 + O,oxime formation,-11.6,-9.7
O=C(c1ccc(F)cc1)C1CO1 + CN ⇌ CN=C(c1ccc(F)cc1)C1CO1 + O,imine formation with methylamine,-1.4,0.1
C1CO1 + O ⇌ OCCO,opening of the epoxide with water,-22.8,-13.0
C1CO1 + ClCl ⇌ ClC1CO1 + Cl,chlorination of a saturated carbon,-30.5,-30.5
C1OC1C1CO1 + ClCl ⇌ ClC1OC1C1CO1 + Cl,chlorination of a saturated carbon,-30.0,-29.6
C1OC1C1CO1 + ClCl ⇌ ClC1(C2CO2)CO1 + Cl,chlorination of a saturated carbon,-31.5,-30.6
CC(=O)C1CO1 + C ⇌ CC1CO1 + CC=O,exchange of groups with methane,7.4,5.5
CC(=O)C1CO1 + C ⇌ CC + O=CC1CO1,exchange of groups with methane,10.2,9.6
CC(C)(C)C1CO1 + O ⇌ CC(C)(C)C(O)CO,opening of the epoxide with water,-20.8,-10.2
CC(C)(C)C1CO1 + C ⇌ CC(C)C + CC1CO1,exchange of groups with methane,4.8,2.9